Relaxed molecules: calculated positions (Å); atoms in no particular order

| atom | x (Å) | y (Å) | z (Å) |
| --- | --- | --- | --- |
| H1 | 1.221 | 1.050 | 2.510 |
| H2 | -0.575 | -1.359 | -2.898 |
| C3 | 0.381 | -0.102 | 0.798 |
| H4 | -1.342 | 1.321 | 0.800 |
| H5 | -0.444 | -2.368 | -1.458 |
| H6 | 1.052 | 2.021 | 0.981 |
| H7 | 1.896 | -0.433 | -1.466 |
| C8 | 0.734 | 1.162 | 1.554 |
| C9 | -0.697 | 0.743 | 1.446 |
| C10 | -0.660 | -1.359 | -1.811 |
| Si11 | 0.510 | -0.125 | -1.046 |
| H12 | -1.177 | 0.350 | 2.329 |
| H13 | 0.611 | -1.021 | 1.323 |
| H14 | 0.181 | 1.243 | -1.510 |
| H15 | -1.692 | -1.125 | -1.551 |

Bonds of each atom but hydrogen, with their lengths:
C3: C8 1.515, C9 1.515, Si11 1.849, H13 1.083
C8: H1 1.079, C3 1.515, H6 1.080, C9 1.495
C9: C3 1.515, H4 1.080, C8 1.495, H12 1.079
C10: H2 1.090, H5 1.091, Si11 1.865, H15 1.090
Si11: C3 1.849, H7 1.481, C10 1.865, H14 1.482

SMILES: C[SiH2]C1CC1

Atoms in the order of the SMILES: C10, Si11, C3, C8, C9


| atom | x (Å) | y (Å) | z (Å) |
| --- | --- | --- | --- |
| H1 | 3.406 | -1.860 | -2.956 |
| C2 | -3.883 | 0.021 | 2.001 |
| H3 | 1.539 | 1.398 | -1.362 |
| H4 | -4.627 | 0.642 | 1.501 |
| H5 | -3.885 | 0.214 | 3.069 |
| H6 | 4.461 | -1.487 | -1.575 |
| H7 | -2.779 | -0.706 | -0.418 |
| H8 | -0.586 | 2.169 | 0.689 |
| H9 | 2.389 | -1.722 | 0.433 |
| H10 | -4.154 | -1.021 | 1.823 |
| H11 | 3.265 | -2.798 | -1.452 |
| O12 | -0.263 | -1.734 | 0.193 |
| O13 | -1.546 | 0.435 | 2.152 |
| C14 | 2.485 | -0.739 | -0.043 |
| C15 | 1.197 | 1.485 | -0.331 |
| C16 | -0.974 | 0.457 | -0.569 |
| C17 | -2.510 | 0.267 | 1.436 |
| H18 | -0.583 | 2.560 | -1.034 |
| C19 | -0.306 | 1.807 | -0.299 |
| H20 | -3.067 | 1.018 | -0.477 |
| C21 | -2.393 | 0.258 | -0.074 |
| C22 | -0.015 | -0.565 | 0.024 |
| C23 | 3.457 | -1.806 | -1.872 |
| H24 | -0.950 | 0.267 | -1.648 |
| O25 | 2.485 | -0.881 | -1.448 |
| C26 | 1.307 | 0.118 | 0.348 |
| H27 | 1.308 | 0.242 | 1.436 |
| H28 | 1.796 | 2.247 | 0.163 |
| H29 | 3.428 | -0.285 | 0.287 |

Bonds of each atom but hydrogen, with their lengths:
C2: H4 1.090, H5 1.085, H10 1.091, C17 1.505
O12: C22 1.207
O13: C17 1.213
C14: H9 1.096, O25 1.412, C26 1.508, H29 1.097
C15: H3 1.090, C19 1.537, C26 1.530, H28 1.088
C16: C19 1.530, C21 1.516, C22 1.522, H24 1.096
C17: C2 1.505, O13 1.213, C21 1.515
C19: H8 1.089, C15 1.537, C16 1.530, H18 1.088
C21: H7 1.094, C16 1.516, C17 1.515, H20 1.093
C22: O12 1.207, C16 1.522, C26 1.523
C23: H1 1.087, H6 1.095, H11 1.094, O25 1.407
O25: C14 1.412, C23 1.407
C26: C14 1.508, C15 1.530, C22 1.523, H27 1.095

Double bonds: O12=C22, O13=C17

SMILES: COC[C@H]1CC[C@H](CC(C)=O)C1=O

Atoms in the order of the SMILES: C23, O25, C14, C26, C15, C19, C16, C21, C17, C2, O13, C22, O12


| atom | x (Å) | y (Å) | z (Å) |
| --- | --- | --- | --- |
| H1 | 1.360 | -2.923 | -2.019 |
| H2 | -1.288 | -0.237 | -1.761 |
| H3 | 0.039 | -2.599 | -0.873 |
| H4 | -0.252 | 2.343 | 2.323 |
| C5 | -2.037 | 1.091 | -0.276 |
| C6 | -2.772 | 2.616 | 1.496 |
| C7 | -1.048 | 0.319 | -0.865 |
| P8 | 1.564 | -0.684 | -1.165 |
| N9 | -3.600 | 3.255 | 1.996 |
| H10 | 1.496 | 0.976 | 1.274 |
| C11 | -1.751 | 1.822 | 0.878 |
| C12 | -0.471 | 1.774 | 1.430 |
| H13 | 3.053 | -0.622 | 0.769 |
| H14 | 1.774 | -1.836 | 1.005 |
| C15 | 0.239 | 0.250 | -0.320 |
| C16 | 0.635 | -2.181 | -1.684 |
| C17 | 2.453 | -1.387 | 0.281 |
| H18 | -3.029 | 1.131 | -0.702 |
| H19 | 3.137 | -2.150 | -0.091 |
| H20 | -0.012 | -1.956 | -2.530 |
| C21 | 0.510 | 0.998 | 0.832 |

Bonds of each atom but hydrogen, with their lengths:
C5: C7 1.386, C11 1.396, H18 1.080
C6: N9 1.159, C11 1.433
C7: H2 1.081, C5 1.386, C15 1.399
P8: C15 1.828, C16 1.837, C17 1.837
N9: C6 1.159
C11: C5 1.396, C6 1.433, C12 1.395
C12: H4 1.081, C11 1.395, C21 1.386
C15: C7 1.399, P8 1.828, C21 1.400
C16: H1 1.090, H3 1.090, P8 1.837, H20 1.089
C17: P8 1.837, H13 1.088, H14 1.089, H19 1.090
C21: H10 1.081, C12 1.386, C15 1.400

Triple bond: C6#N9
Aromatic bonds: C5:C7, C5:C11, C7:C15, C11:C12, C12:C21, C15:C21

SMILES: CP(C)c1ccc(C#N)cc1

Atoms in the order of the SMILES: C16, P8, C17, C15, C7, C5, C11, C6, N9, C12, C21


| atom | x (Å) | y (Å) | z (Å) |
| --- | --- | --- | --- |
| H1 | 0.242 | 0.035 | -2.702 |
| H2 | 0.230 | -1.407 | -0.655 |
| C3 | -1.862 | 0.698 | -1.028 |
| C4 | 1.046 | -0.701 | -0.826 |
| H5 | 3.324 | -0.031 | 2.601 |
| C6 | 2.932 | -1.034 | 2.527 |
| H7 | -4.993 | 1.379 | 0.091 |
| H8 | 3.485 | -2.910 | 1.462 |
| C9 | 3.333 | -1.851 | 1.326 |
| H10 | -0.460 | 0.031 | 1.356 |
| H11 | 1.854 | -1.259 | -1.303 |
| H12 | 0.746 | 1.049 | 2.128 |
| H13 | 1.451 | 1.063 | -1.971 |
| H14 | 2.814 | -1.546 | 3.470 |
| C15 | -0.483 | 1.327 | -1.117 |
| H16 | -1.448 | -1.150 | -2.070 |
| H17 | -3.743 | -1.985 | -1.891 |
| H18 | -0.742 | 2.444 | 0.730 |
| H19 | -2.749 | 2.375 | 0.006 |
| H20 | 3.991 | -1.385 | 0.605 |
| C21 | 1.940 | -1.303 | 1.434 |
| C22 | 0.410 | 0.667 | 1.163 |
| H23 | 0.885 | 2.459 | 0.085 |
| H24 | 1.161 | -2.020 | 1.663 |
| H25 | -0.601 | 2.205 | -1.760 |
| C26 | 1.513 | -0.178 | 0.530 |
| C27 | -2.187 | -0.543 | -1.569 |
| N28 | -4.489 | -0.358 | -0.887 |
| C29 | -2.910 | 1.395 | -0.421 |
| H30 | 2.384 | 0.470 | 0.369 |
| C31 | 0.587 | 0.431 | -1.746 |
| C32 | -4.179 | 0.838 | -0.377 |
| C33 | 0.012 | 1.821 | 0.250 |
| C34 | -3.492 | -1.019 | -1.473 |

Bonds of each atom but hydrogen, with their lengths:
C3: C15 1.518, C27 1.392, C29 1.397
C4: H2 1.092, H11 1.092, C26 1.527, C31 1.529
C6: H5 1.079, C9 1.507, H14 1.079, C21 1.500
C9: C6 1.507, H8 1.078, H20 1.082, C21 1.501
C15: C3 1.518, H25 1.095, C31 1.531, C33 1.535
C21: C6 1.500, C9 1.501, H24 1.083, C26 1.505
C22: H10 1.095, H12 1.091, C26 1.527, C33 1.524
C26: C4 1.527, C21 1.505, C22 1.527, H30 1.097
C27: C3 1.392, H16 1.080, C34 1.392
N28: C32 1.337, C34 1.332
C29: C3 1.397, H19 1.081, C32 1.387
C31: H1 1.091, C4 1.529, H13 1.094, C15 1.531
C32: H7 1.084, N28 1.337, C29 1.387
C33: C15 1.535, H18 1.090, C22 1.524, H23 1.094
C34: H17 1.082, C27 1.392, N28 1.332

Aromatic bonds: C3:C27, C3:C29, C27:C34, N28:C32, N28:C34, C29:C32

SMILES: c1cc([C@@H]2CC[C@H](C3CC3)CC2)ccn1

Atoms in the order of the SMILES: C34, C27, C3, C15, C31, C4, C26, C21, C6, C9, C22, C33, C29, C32, N28


| atom | x (Å) | y (Å) | z (Å) |
| --- | --- | --- | --- |
| C1 | -2.535 | 1.871 | -1.895 |
| C2 | 2.176 | -1.547 | -0.371 |
| H3 | 3.123 | 0.934 | 0.814 |
| C4 | 0.852 | -0.527 | 1.870 |
| C5 | -2.345 | 0.146 | 0.840 |
| N6 | -0.144 | -0.587 | 1.078 |
| H7 | -1.657 | -1.358 | -0.556 |
| O8 | -3.323 | 0.711 | 1.240 |
| H9 | 3.548 | 0.527 | 2.493 |
| C10 | -2.209 | -0.424 | -0.543 |
| H11 | -3.328 | 1.370 | -2.446 |
| H12 | -2.114 | 2.678 | -2.487 |
| O13 | -1.019 | -0.051 | -2.877 |
| P14 | 2.414 | -1.346 | 1.431 |
| O15 | -1.273 | 0.052 | 1.675 |
| S16 | -1.220 | 0.684 | -1.609 |
| H17 | -2.900 | 2.247 | -0.939 |
| H18 | 1.845 | -0.626 | -0.848 |
| H19 | 1.440 | -2.326 | -0.560 |
| H20 | 0.759 | -0.037 | 2.838 |
| H21 | -3.197 | -0.534 | -0.981 |
| H22 | 3.125 | -1.862 | -0.803 |
| C23 | 3.488 | 0.147 | 1.474 |
| H24 | 4.491 | -0.143 | 1.165 |

Bonds of each atom but hydrogen, with their lengths:
C1: H11 1.088, H12 1.086, S16 1.794, H17 1.090
C2: P14 1.829, H18 1.089, H19 1.088, H22 1.089
C4: N6 1.274, P14 1.818, H20 1.089
C5: O8 1.198, C10 1.502, O15 1.362
N6: C4 1.274, O15 1.428
O8: C5 1.198
C10: C5 1.502, H7 1.085, S16 1.828, H21 1.086
O13: S16 1.479
P14: C2 1.829, C4 1.818, C23 1.840
O15: C5 1.362, N6 1.428
S16: C1 1.794, C10 1.828, O13 1.479
C23: H3 1.090, H9 1.089, P14 1.840, H24 1.089

Double bonds: C4=N6, C5=O8, O13=S16

SMILES: CP(C)/C=N/OC(=O)C[S@](C)=O

Atoms in the order of the SMILES: C23, P14, C2, C4, N6, O15, C5, O8, C10, S16, C1, O13


| atom | x (Å) | y (Å) | z (Å) |
| --- | --- | --- | --- |
| C1 | 0.718 | 1.611 | 1.687 |
| C2 | 0.049 | -2.549 | 0.789 |
| H3 | 0.204 | -2.483 | 1.865 |
| C4 | -1.662 | -1.813 | -0.821 |
| S5 | -0.382 | 2.878 | 1.266 |
| H6 | 0.069 | 1.027 | -3.732 |
| C7 | -0.567 | -0.222 | 0.639 |
| H8 | -2.404 | -1.021 | -0.928 |
| H9 | 2.618 | 1.512 | 2.697 |
| H10 | -1.275 | 0.489 | 0.228 |
| H11 | -1.526 | -2.202 | -2.926 |
| H12 | -0.367 | -3.527 | 0.558 |
| H13 | 2.520 | 4.129 | 2.981 |
| H14 | -2.199 | -2.750 | -0.658 |
| C15 | -0.848 | -1.921 | -2.118 |
| C16 | 1.755 | 3.543 | 2.494 |
| C17 | 0.626 | 4.085 | 1.956 |
| H18 | -0.123 | -2.733 | -2.011 |
| C19 | -0.143 | -0.649 | -2.471 |
| H20 | 0.649 | -0.323 | -1.806 |
| C21 | -0.454 | 0.105 | -3.526 |
| C22 | 0.483 | 0.217 | 1.364 |
| H23 | 1.027 | -2.458 | 0.298 |
| C24 | 1.808 | 2.131 | 2.341 |
| H25 | 1.219 | -0.477 | 1.746 |
| N26 | -0.881 | -1.531 | 0.368 |
| H27 | -1.241 | -0.187 | -4.210 |
| H28 | 0.327 | 5.119 | 1.929 |

Bonds of each atom but hydrogen, with their lengths:
C1: S5 1.730, C22 1.450, C24 1.373
C2: H3 1.089, H12 1.088, H23 1.098, N26 1.442
C4: H8 1.091, H14 1.092, C15 1.535, N26 1.450
S5: C1 1.730, C17 1.717
C7: H10 1.084, C22 1.349, N26 1.373
C15: C4 1.535, H11 1.092, H18 1.094, C19 1.497
C16: H13 1.080, C17 1.363, C24 1.421
C17: S5 1.717, C16 1.363, H28 1.077
C19: C15 1.497, H20 1.084, C21 1.334
C21: H6 1.080, C19 1.334, H27 1.083
C22: C1 1.450, C7 1.349, H25 1.081
C24: C1 1.373, H9 1.080, C16 1.421
N26: C2 1.442, C4 1.450, C7 1.373

Double bonds: C7=C22, C19=C21
Aromatic bonds: C1:S5, C1:C24, S5:C17, C16:C17, C16:C24

SMILES: C=CCCN(C)/C=C/c1cccs1

Atoms in the order of the SMILES: C21, C19, C15, C4, N26, C2, C7, C22, C1, C24, C16, C17, S5


| atom | x (Å) | y (Å) | z (Å) |
| --- | --- | --- | --- |
| O1 | -1.161 | 1.898 | -1.087 |
| N2 | 0.842 | 0.823 | -0.946 |
| H3 | 2.314 | 1.521 | -2.254 |
| H4 | 1.363 | 0.173 | -0.385 |
| H5 | 0.639 | 1.944 | -2.657 |
| O6 | -0.082 | -1.471 | 0.737 |
| C7 | 1.288 | 1.161 | -2.279 |
| H8 | -1.724 | 0.366 | 0.933 |
| O9 | 0.192 | -0.232 | 1.456 |
| C10 | -0.697 | 0.729 | 0.923 |
| H11 | 1.228 | 0.302 | -2.947 |
| C12 | -0.366 | 1.197 | -0.484 |
| H13 | -0.618 | 1.584 | 1.595 |
| C14 | -0.690 | -2.326 | 1.686 |
| H15 | -0.018 | -2.516 | 2.521 |
| H16 | -0.884 | -3.248 | 1.143 |
| H17 | -1.628 | -1.904 | 2.047 |

Bonds of each atom but hydrogen, with their lengths:
O1: C12 1.219
N2: H4 1.004, C7 1.446, C12 1.346
O6: O9 1.458, C14 1.415
C7: N2 1.446, H3 1.088, H5 1.085, H11 1.090
O9: O6 1.458, C10 1.413
C10: H8 1.089, O9 1.413, C12 1.519, H13 1.090
C12: O1 1.219, N2 1.346, C10 1.519
C14: O6 1.415, H15 1.089, H16 1.087, H17 1.090

Double bond: O1=C12

SMILES: CNC(=O)COOC

Atoms in the order of the SMILES: C7, N2, C12, O1, C10, O9, O6, C14